Calculated forces (±0.9 kJ/mol/Å), one bond to hydrogen stretched or pressed. Atoms in the order of the SMILES, hydrogens last

molecule                   bond    relaxed length (Å)  length (Å)  force on H, away from its neighbour (kJ/mol/Å)  energy above the relaxed shape (kJ/mol)
F[C@@H]1N[C@@H]1Oc1ccccc1  N3–H13  1.011               1.113       -306.8                                          17.3
C/N=C(\S)CCN               C1–H8   1.093               1.313       -365.4                                          49.3